Computed bond strengths (isolated molecules, 298.15 K, some bonds left out, from a machine-learned potential, ±0.5 kcal/mol)

NC(C(=O)OCO)C(F)(F)F

| bond | radicals formed | bond dissociation enthalpy (kcal/mol) |
| --- | --- | --- |
| C-F | NC([C](F)F)C(=O)OCO + fluorine atom, [F] | 126.7 |
| O-H | NC(C(=O)OC[O])C(F)(F)F + hydrogen atom, [H] | 107.8 |
| N-H | [NH]C(C(=O)OCO)C(F)(F)F + hydrogen atom, [H] | 105.1 |
| C-O | [CH2]OC(=O)C(N)C(F)(F)F + hydroxyl radical, [OH] | 100.8 |
| C-O | NC([C]=O)C(F)(F)F + [O]CO | 99.4 |
| C-H | NC(C(=O)O[CH]O)C(F)(F)F + hydrogen atom, [H] | 98.7 |
| C-O | NC(C([O])=O)C(F)(F)F + [CH2]O | 94.8 |
| C-N | amino radical, [NH2] + O=C([CH]C(F)(F)F)OCO | 85.7 |
| C-C | N[CH]C(F)(F)F + O=[C]OCO | 82.8 |
| C-H | N[C](C(=O)OCO)C(F)(F)F + hydrogen atom, [H] | 82.5 |
| C-C | N[CH]C(=O)OCO + F[C](F)F | 76.2 |

NC(C(=O)OCO)C1CC1

| bond | radicals formed | bond dissociation enthalpy (kcal/mol) |
| --- | --- | --- |
| C-H | NC(C(=O)OCO)C1[CH]C1 + hydrogen atom, [H] | 109.2 |
| C-H | NC([C]1CC1)C(=O)OCO + hydrogen atom, [H] | 107.7 |
| O-H | NC(C(=O)OC[O])C1CC1 + hydrogen atom, [H] | 107.4 |
| N-H | [NH]C(C(=O)OCO)C1CC1 + hydrogen atom, [H] | 101.7 |
| C-O | [CH2]OC(=O)C(N)C1CC1 + hydroxyl radical, [OH] | 100.7 |
| C-O | NC([C]=O)C1CC1 + [O]CO | 98.8 |
| C-H | NC(C(=O)O[CH]O)C1CC1 + hydrogen atom, [H] | 98.3 |
| C-C | N[CH]C1CC1 + O=[C]OCO | 86.4 |
| C-C | N[CH]C(=O)OCO + [CH]1CC1 | 78.8 |
| C-H | N[C](C(=O)OCO)C1CC1 + hydrogen atom, [H] | 78.0 |
| C-N | amino radical, [NH2] + O=C([CH]C1CC1)OCO | 76.3 |

NC(C(=O)OCO)c1ccccc1

| bond | radicals formed | bond dissociation enthalpy (kcal/mol) |
| --- | --- | --- |
| C-H | NC(C(=O)OCO)c1[c]cccc1 + hydrogen atom, [H] | 113.0 |
| C-H | NC(C(=O)OCO)c1cc[c]cc1 + hydrogen atom, [H] | 112.9 |
| C-H | NC(C(=O)OCO)c1c[c]ccc1 + hydrogen atom, [H] | 112.7 |
| O-H | NC(C(=O)OC[O])c1ccccc1 + hydrogen atom, [H] | 107.4 |
| N-H | [NH]C(C(=O)OCO)c1ccccc1 + hydrogen atom, [H] | 101.3 |
| C-O | [CH2]OC(=O)C(N)c1ccccc1 + hydroxyl radical, [OH] | 100.7 |
| C-O | NC([C]=O)c1ccccc1 + [O]CO | 99.0 |
| C-H | NC(C(=O)O[CH]O)c1ccccc1 + hydrogen atom, [H] | 98.2 |
| C-O | NC(C([O])=O)c1ccccc1 + [CH2]O | 93.1 |
| C-C | N[CH]C(=O)OCO + phenyl radical, [c]1ccccc1 | 81.6 |
| C-C | N[CH]c1ccccc1 + O=[C]OCO | 74.5 |
| C-H | N[C](C(=O)OCO)c1ccccc1 + hydrogen atom, [H] | 73.7 |
| C-N | amino radical, [NH2] + O=C([CH]c1ccccc1)OCO | 69.8 |

NC(C(=O)OCS)[N+](=O)[O-]

| bond | radicals formed | bond dissociation enthalpy (kcal/mol) |
| --- | --- | --- |
| N-H | [NH]C(C(=O)OCS)[N+](=O)[O-] + hydrogen atom, [H] | 105.4 |
| C-O | NC([C]=O)[N+](=O)[O-] + [O]CS | 100.7 |
| C-H | NC(C(=O)O[CH]S)[N+](=O)[O-] + hydrogen atom, [H] | 97.6 |
| C-N | amino radical, [NH2] + O=C([CH][N+](=O)[O-])OCS | 90.3 |
| S-H | NC(C(=O)OC[S])[N+](=O)[O-] + hydrogen atom, [H] | 88.0 |
| C-O | NC(C([O])=O)[N+](=O)[O-] + [CH2]S | 86.6 |
| C-H | N[C](C(=O)OCS)[N+](=O)[O-] + hydrogen atom, [H] | 81.2 |
| C-S | [CH2]OC(=O)C(N)[N+](=O)[O-] + sulfanyl radical, [SH] | 74.6 |
| C-C | N[CH][N+](=O)[O-] + O=[C]OCS | 73.8 |
| C-N | N[CH]C(=O)OCS + O=[N+][O-] | 40.1 |

NC(C(=O)OCS)c1ccccc1

| bond | radicals formed | bond dissociation enthalpy (kcal/mol) |
| --- | --- | --- |
| C-H | NC(C(=O)OCS)c1[c]cccc1 + hydrogen atom, [H] | 113.0 |
| C-H | NC(C(=O)OCS)c1cc[c]cc1 + hydrogen atom, [H] | 113.0 |
| C-H | NC(C(=O)OCS)c1c[c]ccc1 + hydrogen atom, [H] | 112.7 |
| N-H | [NH]C(C(=O)OCS)c1ccccc1 + hydrogen atom, [H] | 101.4 |
| C-O | NC([C]=O)c1ccccc1 + [O]CS | 99.6 |
| C-H | NC(C(=O)O[CH]S)c1ccccc1 + hydrogen atom, [H] | 97.2 |
| S-H | NC(C(=O)OC[S])c1ccccc1 + hydrogen atom, [H] | 87.8 |
| C-O | NC(C([O])=O)c1ccccc1 + [CH2]S | 83.5 |
| C-C | N[CH]C(=O)OCS + phenyl radical, [c]1ccccc1 | 82.0 |
| C-S | [CH2]OC(=O)C(N)c1ccccc1 + sulfanyl radical, [SH] | 74.9 |
| C-C | N[CH]c1ccccc1 + O=[C]OCS | 74.6 |
| C-H | N[C](C(=O)OCS)c1ccccc1 + hydrogen atom, [H] | 73.9 |
| C-N | amino radical, [NH2] + O=C([CH]c1ccccc1)OCS | 70.0 |

NC(C(=O)OC[N+](=O)[O-])c1ccccc1

| bond | radicals formed | bond dissociation enthalpy (kcal/mol) |
| --- | --- | --- |
| C-H | NC(C(=O)OC[N+](=O)[O-])c1[c]cccc1 + hydrogen atom, [H] | 113.1 |
| C-H | NC(C(=O)OC[N+](=O)[O-])c1cc[c]cc1 + hydrogen atom, [H] | 113.1 |
| C-H | NC(C(=O)OC[N+](=O)[O-])c1c[c]ccc1 + hydrogen atom, [H] | 112.9 |
| N-H | [NH]C(C(=O)OC[N+](=O)[O-])c1ccccc1 + hydrogen atom, [H] | 101.6 |
| C-H | NC(C(=O)O[CH][N+](=O)[O-])c1ccccc1 + hydrogen atom, [H] | 99.7 |
| C-O | NC([C]=O)c1ccccc1 + [O]C[N+](=O)[O-] | 99.0 |
| C-O | NC(C([O])=O)c1ccccc1 + [CH2][N+](=O)[O-] | 87.6 |
| C-C | N[CH]C(=O)OC[N+](=O)[O-] + phenyl radical, [c]1ccccc1 | 80.9 |
| C-C | N[CH]c1ccccc1 + O=[C]OC[N+](=O)[O-] | 77.2 |
| C-H | N[C](C(=O)OC[N+](=O)[O-])c1ccccc1 + hydrogen atom, [H] | 73.0 |
| C-N | amino radical, [NH2] + O=C([CH]c1ccccc1)OC[N+](=O)[O-] | 69.4 |
| C-N | [CH2]OC(=O)C(N)c1ccccc1 + O=[N+][O-] | 58.8 |